Calculated heats of reaction (gas phase, 298.15 K, ±0.02 eV)

reaction: type; reaction enthalpy (eV); ΔG (eV)
- O=C(CCO)CCCl + water, O → OCCC(O)(O)CCCl: hydration of the carbonyl group; -0.216; 0.321
- O=C(CCl)CC1CC1 + hydroxylamine, NO → ON=C(CCl)CC1CC1 + water, O: oxime formation; -0.537; -0.464
- O=C(CCl)COO + water, O → O=C(CO)COO + hydrogen chloride, Cl: exchange of chlorine for hydroxyl; 0.098; 0.123
- O=C(CCl)C[N+](=O)[O-] + methylamine, CN → CN=C(CCl)C[N+](=O)[O-] + water, O: imine formation with methylamine; -0.172; -0.133
- O=C(CF)CC1CC1 + hydrogen, [H][H] → CCCCC(=O)CF: opening of the three-membered ring with hydrogen; -1.594; -1.250
- O=C(CF)CCl + hydrogen cyanide, C#N → N#CC(O)(CF)CCl: addition of hydrogen cyanide to the carbonyl group; -0.593; -0.089
- O=C(CO)CB(O)O + chlorine, ClCl → O=C(CB(O)O)C(O)Cl + hydrogen chloride, Cl: chlorination of a saturated carbon; -1.340; -1.307
- O=C(CO)CC(F)(F)F + hydrogen, [H][H] → OCC(O)CC(F)(F)F: hydrogenation of the C=O bond; -0.769; -0.384
- O=C(CO)CC1CO1 + methanol, CO → COC(O)(CO)CC1CO1: addition of methanol to the carbonyl group; -0.485; 0.108
- O=C(CO)CS + hydroxylamine, NO → OCC(CS)=NO + water, O: oxime formation; -0.448; -0.382
- O=C(CS)CBr + methanol, CO → COC(O)(CS)CBr: addition of methanol to the carbonyl group; -0.585; 0.022
- O=C(CS)CC(F)(F)F + methane, C → CC(=O)CC(F)(F)F + methanethiol, CS: exchange of groups with methane; 0.088; -0.011